Calculated electron affinities of radicals (isolated molecules, 298.15 K, ±2 kJ/mol)

radical: anion, electron affinity (kJ/mol)
c1nnnc2c1CC[N]2: c1nnnc2c1CC[N-]2, 257
c1nnnc2c1=N[N]N=2: c1nnnc2n[n-]nc12, 458
c1nnnc2c1[N]N=N2: c1nnnc2nn[n-]c12, 463